**Enthalpies of homolysis (computed, isolated molecules, 298.15 K, ±1.9 kJ/mol)**

**CCCSCC(C)C**

bond,radicals formed,enthalpy of homolysis (kJ/mol)
C-H,[CH2]C(C)CSCCC + [H] (hydrogen atom),426.4
C-H,[CH2]CCSCC(C)C + [H] (hydrogen atom),423.9
C-H,C[CH]CSCC(C)C + [H] (hydrogen atom),406.2
C-H,CCCSC[C](C)C + [H] (hydrogen atom),398.4
C-H,CCCS[CH]C(C)C + [H] (hydrogen atom),388.3
C-H,CC[CH]SCC(C)C + [H] (hydrogen atom),387.7
C-C,[CH3] (methyl radical) + [CH2]CSCC(C)C,370.3
C-C,C[CH]CSCCC + [CH3] (methyl radical),365.4
C-C,[CH2]C (ethyl radical) + [CH2]SCC(C)C,338.0
C-C,[CH2]SCCC + C[CH]C (isopropyl radical),335.1
C-S,CCC[S] + [CH2]C(C)C,307.5
C-S,[CH2]CC + CC(C)C[S],305.5

**CCCSCC(F)(F)F**

bond,radicals formed,enthalpy of homolysis (kJ/mol)
C-F,CCCSC[C](F)F + [F] (fluorine atom),527.0
C-H,[CH2]CCSCC(F)(F)F + [H] (hydrogen atom),426.1
C-H,C[CH]CSCC(F)(F)F + [H] (hydrogen atom),405.2
C-H,CC[CH]SCC(F)(F)F + [H] (hydrogen atom),393.8
C-H,CCCS[CH]C(F)(F)F + [H] (hydrogen atom),391.5
C-C,[CH2]SCCC + F[C](F)F,381.1
C-C,[CH3] (methyl radical) + [CH2]CSCC(F)(F)F,369.5
C-C,[CH2]C (ethyl radical) + [CH2]SCC(F)(F)F,345.8
C-S,[CH2]CC + FC(F)(F)C[S],311.8
C-S,CCC[S] + [CH2]C(F)(F)F,310.5

**CCCSCC1CC1**

bond,radicals formed,enthalpy of homolysis (kJ/mol)
C-H,CCCSCC1[CH]C1 + [H] (hydrogen atom),454.5
C-H,CCCSC[C]1CC1 + [H] (hydrogen atom),446.7
C-H,[CH2]CCSCC1CC1 + [H] (hydrogen atom),424.5
C-H,C[CH]CSCC1CC1 + [H] (hydrogen atom),407.1
C-H,CC[CH]SCC1CC1 + [H] (hydrogen atom),390.5
C-H,CCCS[CH]C1CC1 + [H] (hydrogen atom),385.2
C-C,[CH2]SCCC + [CH]1CC1,380.8
C-C,[CH3] (methyl radical) + [CH2]CSCC1CC1,370.7
C-C,[CH2]C (ethyl radical) + [CH2]SCC1CC1,341.5
C-S,[CH2]CC + [S]CC1CC1,308.6
C-S,CCC[S] + [CH2]C1CC1,296.5

**CCCSCC1CO1**

bond,radicals formed,enthalpy of homolysis (kJ/mol)
C-H,CCCSC[C]1CO1 + [H] (hydrogen atom),435.7
C-H,CCCSCC1[CH]O1 + [H] (hydrogen atom),434.7
C-H,[CH2]CCSCC1CO1 + [H] (hydrogen atom),425.3
C-H,C[CH]CSCC1CO1 + [H] (hydrogen atom),412.4
C-H,CC[CH]SCC1CO1 + [H] (hydrogen atom),393.0
C-H,CCCS[CH]C1CO1 + [H] (hydrogen atom),384.8
C-C,[CH2]SCCC + [CH]1CO1,372.4
C-C,[CH3] (methyl radical) + [CH2]CSCC1CO1,370.2
C-C,[CH2]C (ethyl radical) + [CH2]SCC1CO1,344.5
C-S,[CH2]CC + [S]CC1CO1,312.8
C-S,CCC[S] + [CH2]C1CO1,300.6

**CCCSCCN**

bond,radicals formed,enthalpy of homolysis (kJ/mol)
C-H,[CH2]CCSCCN + [H] (hydrogen atom),422.7
N-H,CCCSCC[NH] + [H] (hydrogen atom),417.9
C-H,C[CH]CSCCN + [H] (hydrogen atom),407.2
C-H,CCCS[CH]CN + [H] (hydrogen atom),387.5
C-H,CC[CH]SCCN + [H] (hydrogen atom),386.0
C-H,CCCSC[CH]N + [H] (hydrogen atom),374.0
C-C,[CH3] (methyl radical) + [CH2]CSCCN,372.7
C-N,[CH2]CSCCC + [NH2] (amino radical),356.0
C-C,[CH2]C (ethyl radical) + [CH2]SCCN,338.8
C-C,[CH2]SCCC + [CH2]N,312.7
C-S,CCC[S] + [CH2]CN,309.0
C-S,[CH2]CC + NCC[S],304.8

**CCCSCCO**

bond,radicals formed,enthalpy of homolysis (kJ/mol)
O-H,CCCSCC[O] + [H] (hydrogen atom),443.7
C-H,[CH2]CCSCCO + [H] (hydrogen atom),424.4
C-H,C[CH]CSCCO + [H] (hydrogen atom),410.0
C-O,[CH2]CSCCC + [OH] (hydroxyl radical),396.6
C-H,CCCS[CH]CO + [H] (hydrogen atom),391.6
C-H,CCCSC[CH]O + [H] (hydrogen atom),389.8
C-H,CC[CH]SCCO + [H] (hydrogen atom),388.3
C-C,[CH3] (methyl radical) + [CH2]CSCCO,369.9
C-C,[CH2]C (ethyl radical) + [CH2]SCCO,340.3
C-C,[CH2]SCCC + [CH2]O,335.4
C-S,CCC[S] + [CH2]CO,313.5
C-S,[CH2]CC + OCC[S],307.9

**CCCSCN(C)C**

bond,radicals formed,enthalpy of homolysis (kJ/mol)
C-H,[CH2]CCSCN(C)C + [H] (hydrogen atom),425.3
C-H,C[CH]CSCN(C)C + [H] (hydrogen atom),405.9
C-H,CC[CH]SCN(C)C + [H] (hydrogen atom),391.1
C-H,[CH2]N(C)CSCCC + [H] (hydrogen atom),383.1
C-H,CCCS[CH]N(C)C + [H] (hydrogen atom),371.6
C-C,[CH3] (methyl radical) + [CH2]CSCN(C)C,369.6
C-C,[CH2]C (ethyl radical) + [CH2]SCN(C)C,338.4
C-N,CCCSC[N]C + [CH3] (methyl radical),329.0
C-N,[CH2]SCCC + C[N]C,304.0
C-S,[CH2]CC + CN(C)C[S],303.2
C-S,CCC[S] + [CH2]N(C)C,276.7

**CCCSCO**

bond,radicals formed,enthalpy of homolysis (kJ/mol)
O-H,CCCSC[O] + [H] (hydrogen atom),436.1
C-H,[CH2]CCSCO + [H] (hydrogen atom),424.8
C-H,C[CH]CSCO + [H] (hydrogen atom),406.7
C-H,CC[CH]SCO + [H] (hydrogen atom),394.3
C-H,CCCS[CH]O + [H] (hydrogen atom),386.5
C-C,[CH3] (methyl radical) + [CH2]CSCO,370.4
C-O,[CH2]SCCC + [OH] (hydroxyl radical),367.9
C-C,[CH2]C (ethyl radical) + [CH2]SCO,345.3
C-S,[CH2]CC + OC[S],311.3
C-S,CCC[S] + [CH2]O,301.2